Acidities of CC(=N)C(N)=O, calculated (gas phase, 298.15 K, ±0.4 kcal/mol):

ion formed: atom, deprotonation enthalpy (kcal/mol)
CC(=N)C([NH-])=O: N, 351.8